## Reaction energies, calculated (gas phase, 298.15 K, machine-learned potential, ±0.7 kcal/mol)

| reaction | type | reaction enthalpy (kcal/mol) |
| --- | --- | --- |
| N#Cc1ccc(C(=C=O)CCC(=O)O)cc1 + CO = COC(=O)CCC(=C=O)c1ccc(C#N)cc1 + O | esterification with methanol | -5.2 |
| N#Cc1ccc(C(=C=O)CCC(=O)O)cc1 + ClCl = N#Cc1ccc(C(=C=O)CCC(=O)O)cc1Cl + Cl | chlorination of the aromatic ring | -27.6 |
| N#Cc1ccc(CC=C=O)cc1 + ClCl = N#Cc1ccc(C(Cl)C=C=O)cc1 + Cl | chlorination of a saturated carbon | -28.5 |
| N#Cc1ccc(CC=C=O)cc1 + C = C#N + Cc1ccc(CC=C=O)cc1 | exchange of groups with methane | 8.9 |
| NC(=C=O)Cc1cccs1 + ClCl = NC(=C=O)C(Cl)c1cccs1 + Cl | chlorination of a saturated carbon | -28.7 |
| NC(=C=O)Cc1cccs1 + ClCl = NC(=C=O)Cc1cc(Cl)cs1 + Cl | chlorination of the aromatic ring | -27.7 |
| NC(=O)CC(=C=O)C1CC1 + O = N + O=C=C(CC(=O)O)C1CC1 | hydrolysis of the C(=O)-N bond | 1.1 |
| NC(=O)CC(=C=O)C1CC1 + ClCl = NC(=O)CC(=C=O)C1(Cl)CC1 + Cl | chlorination of a saturated carbon | -30.0 |